**Computed geometry (isolated molecules, Å, at the energy minimum)**

NC(=O)O[C@@H](F)C1(Cl)CCCCC1, C8H13ClFNO2

Rotational constants (GHz): 0.932, 0.550, 0.454

26
NC(=O)O[C@@H](F)C1(Cl)CCCCC1 C8H13ClFNO2
H -1.873 3.901 -2.350
C 0.291 0.348 -1.197
H -0.678 -0.144 -1.168
H 1.880 -1.807 -0.883
C 1.131 -0.006 0.022
H 0.217 1.508 1.246
N -1.094 3.485 -1.877
H -1.243 -0.046 2.545
H 2.147 -1.675 0.850
C 1.417 -1.505 0.055
C -0.824 -0.374 1.593
H -0.215 3.965 -1.862
C -1.107 2.140 -1.744
O -2.042 1.414 -1.957
O 0.108 1.728 -1.269
H 0.432 -3.376 0.411
H -0.548 -2.242 -0.486
H 1.150 0.302 2.120
H 0.161 -2.064 2.475
F 0.918 -0.058 -2.345
H -1.588 -0.176 0.836
C 0.158 -2.323 0.345
C 0.437 0.443 1.306
H -1.422 -2.438 1.813
Cl 2.698 0.865 -0.113
C -0.511 -1.865 1.635

CC(C)(C)[C@@H]1CN(CO[C@@H]2CCC[C@H](F)SC2)N[C@H](N)[C@@H]2CC[C@@H]21, C18H34FN3OS

Rotational constants (GHz): 0.351, 0.132, 0.109

58
CC(C)(C)[C@@H]1CN(CO[C@@H]2CCC[C@H](F)SC2)N[C@H](N)[C@@H]2CC[C@@H]21 C18H34FN3OS
C 1.307 -0.462 3.251
C 1.394 -0.397 -2.994
H 3.575 -1.763 -3.021
F -2.740 -1.423 4.958
H -0.615 -2.991 1.821
C 0.539 -0.211 4.563
C 1.862 0.819 -3.832
H 1.206 0.222 5.306
C 1.921 0.873 1.375
C 0.987 -1.771 2.544
H 0.522 2.049 -0.632
C -1.563 -1.413 2.938
H -3.151 2.757 -1.543
H 1.660 -1.866 1.691
N 1.384 0.296 0.149
H 1.269 -1.310 -3.581
C -2.797 0.465 -0.086
H -2.796 -0.783 -2.570
H -1.664 2.897 -0.614
N 2.446 0.278 -0.791
H 1.817 -1.589 -1.265
H 2.062 1.958 1.269
C 0.213 1.049 -0.290
C 2.276 -0.753 -1.804
C 0.037 0.334 -2.743
H -0.389 1.199 0.604
H -2.527 -1.646 2.482
H 2.839 1.214 -3.561
C 0.634 1.627 -3.358
H -0.675 -0.091 -3.447
H -1.513 -0.326 3.006
C -0.620 0.341 -1.359
C -1.614 -1.972 4.343
H -2.315 0.845 0.814
H -2.564 0.704 -3.499
H 0.891 2.384 -2.620
C -0.447 -1.933 2.038
H -2.839 -0.624 -0.012
C -2.080 0.891 -1.372
H -0.247 0.519 4.385
S -0.160 -1.668 5.362
H -3.821 0.840 -0.090
H -1.597 2.765 -2.374
H 4.194 -1.370 -1.554
H 1.862 0.620 -4.901
C -2.882 0.305 -2.537
C -2.116 2.417 -1.481
H 1.238 -2.571 3.241
H -3.937 0.553 -2.413
H 2.569 1.192 -1.229
H 0.035 2.102 -4.133
N 3.609 -1.043 -2.311
H -1.760 -3.052 4.349
H 2.887 0.401 1.553
H -0.533 -1.405 1.088
O 1.048 0.699 2.459
H 2.378 -0.476 3.481
H -0.699 -0.709 -1.051

CC(C)(C)[C@@H]1CN(CO[C@@H]2CCC[C@H](F)SC2)N[C@H](N)[C@@H]2CC[C@H]21, C18H34FN3OS

Rotational constants (GHz): 0.427, 0.102, 0.092

58
CC(C)(C)[C@@H]1CN(CO[C@@H]2CCC[C@H](F)SC2)N[C@H](N)[C@@H]2CC[C@H]21 C18H34FN3OS
C -0.053 -1.755 0.432
H 3.879 3.315 -3.726
H -3.395 -3.137 -1.447
C -3.812 -0.480 0.689
C -1.560 -1.847 0.150
H 3.808 5.439 -2.653
H 0.997 0.642 2.098
C 1.900 -0.394 0.287
C 2.018 1.721 -0.815
C -1.107 -4.264 -0.467
N -1.157 1.625 2.988
H 2.107 -0.926 -0.646
C 4.362 3.368 -2.747
O 2.433 0.900 0.286
H -4.597 -0.985 1.249
C 2.844 1.424 -2.061
H 3.123 3.244 0.226
H -0.146 -4.350 0.040
H 4.654 2.057 -1.046
N 0.460 -0.383 0.462
H -4.019 -0.570 -0.378
H -2.453 -4.820 1.758
C -2.063 -3.314 0.262
C -3.483 0.980 1.068
H -1.249 -3.638 2.265
H -1.543 0.837 3.495
C -2.184 -3.763 1.720
H -1.790 0.806 -0.265
H -0.927 -3.929 -1.491
H -2.238 -1.086 2.061
H -3.662 1.155 2.129
H -3.946 1.776 0.489
C 2.166 3.135 -0.282
H -1.545 -5.261 -0.514
H 4.919 1.329 -2.606
S 2.043 4.444 -1.517
H -0.491 2.135 1.114
N 0.153 0.199 1.747
H 5.412 3.613 -2.920
H -4.198 -2.872 0.103
H 0.478 -2.272 -0.368
H -2.960 -3.205 2.245
C -3.433 -3.456 -0.404
H -3.746 -4.501 -0.384
H 2.890 0.339 -2.168
C -0.868 1.238 1.622
C 3.770 4.555 -2.016
H 1.389 3.334 0.454
H 0.967 1.512 -1.026
C -2.004 0.647 0.794
H 2.409 -0.909 1.113
H 0.193 -2.252 1.379
H -1.698 -1.545 -0.897
C -2.337 -0.847 0.998
C 4.260 2.006 -2.063
H -1.830 2.378 3.014
F 4.561 4.819 -0.902
H 2.297 1.791 -2.932

N#CCN1CC1, C4H6N2

Rotational constants (GHz): 7.432, 2.848, 2.487

12
N#CCN1CC1 C4H6N2
C 1.242 -0.223 -0.466
N -0.158 -0.514 -0.758
H 1.534 -0.134 0.573
H 1.951 -0.713 -1.116
H -2.069 -0.484 0.052
H 0.056 1.615 -0.306
C 0.348 0.835 -0.997
C -0.757 0.134 1.554
H 0.401 1.119 -2.037
C -1.051 -0.701 0.373
H -1.011 -1.745 0.678
N -0.486 0.811 2.451